# Electron affinities of radicals, calculated (gas phase, 298.15 K, ±0.5 kcal/mol)

radical: anion | electron affinity (kcal/mol)
CP(C)(=O)[CH]C(=O)CCc1ccccc1: CP(C)(=O)[CH-]C(=O)CCc1ccccc1 | 68.5
CP(C)(=O)CC(=O)[CH]Cc1ccccc1: CP(C)(=O)CC(=O)[CH-]Cc1ccccc1 | 56.9
CP(C)(=O)[CH]C(=O)C[N+](=O)[O-]: CP(C)(=O)[CH-]C(=O)C[N+](=O)[O-] | 79.9
CP(C)[CH]C(=O)CCC#N: CP(C)[CH-]C(=O)CCC#N | 58.0
CP(C)CC(=O)[CH]CC#N: CP(C)CC(=O)[CH-]CC#N | 59.1
CP(C)CC(=O)C[CH]C#N: CP(C)CC(=O)C[CH-]C#N | 43.8
CP(C)[CH]C(=O)CO: CP(C)[CH-]C(=O)CO | 55.3
CP(C)CC(=O)[CH]O: CP(C)CC(=O)[CH-]O | 38.0
CP(C)CC(=O)C[O]: CP(C)CC(=O)C[O-] | 58.7
CP(C)[CH]C(=O)Cc1ccc(Cl)cc1: CP(C)[CH-]C(=O)Cc1ccc(Cl)cc1 | 55.0
CP(C)CC(=O)[CH]c1ccc(Cl)cc1: CP(C)CC(=O)[CH-]c1ccc(Cl)cc1 | 56.2
[CH2]S(=O)(=O)CC(=O)CC(=O)O: [CH2-]S(=O)(=O)CC(=O)CC(=O)O | 73.4
CS(=O)(=O)[CH]C(=O)CC(=O)O: CS(=O)(=O)[CH-]C(=O)CC(=O)O | 92.0
CS(=O)(=O)CC(=O)[CH]C(=O)O: CS(=O)(=O)CC(=O)[CH-]C(=O)O | 79.7
CS(=O)(=O)CC(=O)CC([O])=O: CS(=O)(=O)CC(=O)CC(=O)[O-] | 97.8
[CH2]S(=O)(=O)CC(=O)CC(=O)OO: [CH2-]S(=O)(=O)CC(=O)CC(=O)OO | 66.2
CS(=O)(=O)[CH]C(=O)CC(=O)OO: CS(=O)(=O)[CH-]C(=O)CC(=O)OO | 82.1
CS(=O)(=O)CC(=O)[CH]C(=O)OO: CS(=O)(=O)CC(=O)[CH-]C(=O)OO | 87.1
CS(=O)(=O)CC(=O)CC(=O)O[O]: CS(=O)(=O)CC(=O)CC(=O)O[O-] | 72.3
[CH2]S(=O)(=O)CC(=O)CC(F)(F)F: [CH2-]S(=O)(=O)CC(=O)CC(F)(F)F | 65.9
CS(=O)(=O)[CH]C(=O)CC(F)(F)F: CS(=O)(=O)[CH-]C(=O)CC(F)(F)F | 82.4
CS(=O)(=O)CC(=O)[CH]C(F)(F)F: CS(=O)(=O)CC(=O)[CH-]C(F)(F)F | 78.5